## Electron affinities of radicals, calculated (isolated molecules, 298.15 K, ±0.5 kcal/mol)

radical,anion,electron affinity (kcal/mol)
CC1=C[C]1C=O,CC1=C[C-]1C=O,15.2
O=CCC([CH]C(=O)O)C1CC1,O=CCC([CH-]C(=O)O)C1CC1,47.7
[O]c1cc2cccc(Cc3ccccc3)c2[nH]1,[O-]c1cc2cccc(Cc3ccccc3)c2[nH]1,48.3
OC1=Cc2cccc(Cc3ccccc3)c2[N]1,Oc1cc2cccc(Cc3ccccc3)c2[n-]1,58.0
N#Cc1cccc(C=CC[S])c1,N#Cc1cccc(C=CC[S-])c1,60.6
O=C[CH]C(CC(=O)O)C1CC1,O=C[CH-]C(CC(=O)O)C1CC1,65.4
[O]C(=O)CC(CC=O)C1CC1,O=CCC(CC(=O)[O-])C1CC1,84.8